Geometry and vibrations, calculated (gas phase, Å, at the energy minimum)

**O=[N+]([O-])COc1ccccc1, C7H7NO3**

18
O=[N+]([O-])COc1ccccc1 C7H7NO3
O 0.948 1.799 -2.078
N 0.484 2.531 -1.230
O 0.934 3.607 -0.868
C -0.808 2.119 -0.534
O -1.175 0.836 -0.825
C -0.516 -0.185 -0.170
C 0.604 -0.002 0.630
C 1.180 -1.111 1.248
C 0.652 -2.380 1.065
C -0.468 -2.546 0.253
C -1.053 -1.452 -0.366
H -0.629 2.311 0.522
H -1.560 2.793 -0.930
H 1.052 0.971 0.774
H 2.054 -0.970 1.866
H 1.108 -3.233 1.545
H -0.887 -3.530 0.101
H -1.921 -1.558 -1.001

Frequencies (harmonic, cm-1): 37, 48, 85, 196, 279, 325, 372, 418, 513, 532, 569, 595, 625, 701, 722, 764, 800, 832, 903, 906, 980, 1001, 1017, 1046, 1097, 1122, 1162, 1174, 1202, 1266, 1300, 1339, 1362, 1379, 1407, 1492, 1500, 1535, 1636, 1644, 1654, 3094, 3174, 3189, 3196, 3205, 3211, 3217
Zero-point energy: 85.5 kcal/mol
Entropy at 298.15 K (vibrations below 60 cm^-1 counted as 60): 399.9 J/(mol K)
Rotational constants (GHz): 2.745, 0.675, 0.607

**O=[N+]([O-])Cc1ccco1, C5H5NO3**

14
O=[N+]([O-])Cc1ccco1 C5H5NO3
O -0.346 -1.172 2.792
N 0.500 -1.193 1.914
O 1.065 -2.187 1.489
C 0.871 0.124 1.277
C 0.154 0.296 -0.001
C 0.500 0.063 -1.292
C -0.649 0.393 -2.077
C -1.599 0.795 -1.198
O -1.129 0.745 0.075
H 0.605 0.889 1.998
H 1.941 0.079 1.111
H 1.451 -0.304 -1.635
H -0.752 0.336 -3.145
H -2.611 1.136 -1.309

Frequencies (harmonic, cm-1): 14, 51, 103, 288, 306, 463, 583, 610, 643, 702, 761, 820, 849, 889, 900, 924, 940, 985, 1036, 1108, 1181, 1206, 1258, 1298, 1352, 1398, 1431, 1467, 1541, 1620, 1645, 3116, 3191, 3263, 3273, 3295
Zero-point energy: 63.6 kcal/mol
Entropy at 298.15 K (vibrations below 60 cm^-1 counted as 60): 369.5 J/(mol K)
Rotational constants (GHz): 3.984, 1.099, 0.977

**O=[N+]([O-])Cc1ccncc1, C6H6N2O2**

16
O=[N+]([O-])Cc1ccncc1 C6H6N2O2
O 2.845 1.071 -0.269
N 1.820 1.608 0.117
O 1.405 2.698 -0.242
C 0.972 0.841 1.091
C -0.002 -0.008 0.329
C -1.251 0.486 -0.026
C -2.113 -0.336 -0.743
N -1.809 -1.582 -1.116
C -0.603 -2.041 -0.774
C 0.330 -1.301 -0.059
H 0.470 1.585 1.700
H 1.660 0.242 1.678
H -1.550 1.489 0.245
H -3.093 0.020 -1.029
H -0.373 -3.051 -1.086
H 1.294 -1.723 0.185

Frequencies (harmonic, cm-1): 9, 31, 96, 247, 296, 382, 474, 488, 525, 654, 677, 729, 772, 821, 884, 888, 937, 983, 988, 1006, 1009, 1093, 1109, 1199, 1237, 1248, 1269, 1349, 1372, 1403, 1447, 1486, 1532, 1614, 1622, 1648, 3113, 3179, 3181, 3187, 3200, 3202
Zero-point energy: 75.2 kcal/mol
Entropy at 298.15 K (vibrations below 60 cm^-1 counted as 60): 382.4 J/(mol K)
Rotational constants (GHz): 3.141, 0.869, 0.760